Isomers, calculated (isolated molecules, 298.15 K)

C15H21N3O (±0.013 eV)

isomer	relative enthalpy (eV)
C[C@@H]1C[C@@H]2CC[C@@H](CC=O)Cc3nncnc3[C@H]2C1	0.000
C[C@@H]1C[C@@H]2CC[C@H](CC=O)Cc3nncnc3[C@@H]2C1	0.046
C[C@@H]1C[C@@H]2CC[C@@H](CC=O)Cc3nncnc3[C@@H]2C1	0.062
C[C@@H]1C[C@@H]2CC[C@H](CC=O)Cc3nncnc3[C@H]2C1	0.065

C14H15ClO (±0.011 eV)

isomer	relative enthalpy (eV)
C=C/C=C(/C(=O)C(C)C)c1ccc(Cl)cc1	0.000
C=C/C=C(\C(=O)C(C)C)c1ccc(Cl)cc1	0.044

C7H10N2O (±0.02 eV)

isomer	relative enthalpy (eV)
CC(C)c1ccc(O)nn1	0.000
CCc1ccc(CO)nn1	0.425
C=Cc1coc(N(C)C)n1	0.463
CCc1ccc(OC)nn1	0.547
NCc1cc(C2CC2)on1	1.628
NCc1cc(C2CC2)no1	1.658

C8H12ClF4N3O (±0.012 eV)

isomer	relative enthalpy (eV)
CC(C)N[C@@]1(F)[N@@](C(F)(F)F)[C@@]1(Cl)C/C=N\O	0.000
CC(C)N[C@@]1(F)[N@@](C(F)(F)F)[C@]1(Cl)C/C=N\O	0.025
CC(C)N[C@@]1(F)[N@@](C(F)(F)F)[C@@]1(Cl)C/C=N/O	0.031
CC(C)N[C@@]1(F)[N@](C(F)(F)F)[C@@]1(Cl)C/C=N/O	0.063

C6H10O (±0.007 eV)

isomer	relative enthalpy (eV)
C=C/C=C(\C)OC	0.000
C=C/C=C(/C)OC	0.117

C7H15NO (±0.018 eV)

isomer	relative enthalpy (eV)
OCCC1CCNCC1	0.000
OCC[C@@H]1CCCNC1	0.019
OC[C@@H]1CCCCNC1	0.121
C[C@@H]1CCN(CCO)C1	0.192
C[C@@H]1NCCCCCO1	0.303
O[C@@H]1CCCCCNC1	0.310
CO[C@@H]1CCCNCC1	0.579
CC(C)(C)[C@@H](N)[C@@H]1CO1	0.810
CCO[C@@H]1CC[C@H]1CN	0.912
ONC1CCCCCC1	1.254
CCC1(COC)CNC1	1.318

C6H6N2O3 (±0.009 eV)

isomer	relative enthalpy (eV)
N#C/C=N/C(=O)CCC(=O)O	0.000
N#C/C=N\C(=O)CCC(=O)O	0.090

C19H32NPSSi (±0.014 eV)

isomer	relative enthalpy (eV)
CP(C)[C@@H]1[C@@H]2NC[C@@H]2[C@@H](CSc2ccccc2)C[C@H]1[Si](C)(C)C	0.000
CP(C)[C@@H]1[C@@H]2NC[C@@H]2[C@H](CSc2ccccc2)C[C@H]1[Si](C)(C)C	0.063
CP(C)[C@@H]1[C@@H]2NC[C@@H]2[C@@H](CSc2ccccc2)C[C@@H]1[Si](C)(C)C	0.141
CP(C)[C@@H]1[C@@H]2NC[C@@H]2[C@H](CSc2ccccc2)C[C@@H]1[Si](C)(C)C	0.157